Enthalpies of homolysis of CC(=O)c1nccc(C(=O)O)n1 (computed, isolated molecules, 298.15 K, machine-learned potential, ±0.02 eV):

bond,radicals formed,enthalpy of homolysis (eV)
C-C,methyl radical ([CH3]) + O=[C]c1nccc(C(=O)O)n1,3.821
C-C,acetyl radical (C[C]=O) + O=C(O)c1ccn[c]n1,4.012
C-H,[CH2]C(=O)c1nccc(C(=O)O)n1 + hydrogen atom ([H]),4.136
C-C,CC(=O)c1n[c]ccn1 + O=[C]O,4.354
C-H,CC(=O)c1n[c]cc(C(=O)O)n1 + hydrogen atom ([H]),4.695
C-O,CC(=O)c1nccc([C]=O)n1 + hydroxyl radical ([OH]),4.943
O-H,CC(=O)c1nccc(C([O])=O)n1 + hydrogen atom ([H]),4.955
C-H,CC(=O)c1nc[c]c(C(=O)O)n1 + hydrogen atom ([H]),5.089